**Electron affinities of radicals (calculated, gas phase, 298.15 K, ±3 kJ/mol)**

radical: anion; electron affinity (kJ/mol)
[CH2]C(=O)Oc1cccc2ccc(C(=O)O)cc12: [CH2-]C(=O)Oc1cccc2ccc(C(=O)O)cc12; 236
CC(=O)Oc1cccc2ccc(C([O])=O)cc12: CC(=O)Oc1cccc2ccc(C(=O)[O-])cc12; 364